Conformers of NCc1csc(C(F)(F)F)n1 (calculated, gas phase, atoms numbered as in the SMILES, hydrogens last, from a machine-learned potential, ±0.1 kcal/mol)

| conformer | shape | energy above the lowest (kcal/mol) |
| --- | --- | --- |
| 1 | H12-N1-C2-C3 -58°; N1-C2-C3-C4 -120°; S5-C6-C7-F8 -119° | 0.00 |
| 2 | H12-N1-C2-C3 -57°; N1-C2-C3-C4 -119°; S5-C6-C7-F8 173° | 0.70 |
| 3 | H12-N1-C2-C3 -58°; N1-C2-C3-C4 -119°; S5-C6-C7-F8 -59° | 1.48 |
| 4 | H12-N1-C2-C3 70°; N1-C2-C3-C4 -106°; S5-C6-C7-F8 -52° | 3.15 |